Vibrations, calculated (gas phase, harmonic)

CS[C@@H]([C@@H](S)C(C)(C)C)C(F)(F)c1nnon1, C9H15F2N3OS2

Frequencies (harmonic, cm-1): 48, 54, 67, 75, 84, 93, 145, 165, 186, 194, 204, 226, 230, 234, 261, 268, 273, 302, 313, 322, 335, 348, 388, 398, 418, 463, 487, 563, 601, 664, 704, 717, 738, 754, 774, 808, 832, 887, 947, 951, 953, 966, 967, 980, 991, 1000, 1035, 1052, 1057, 1077, 1110, 1140, 1179, 1204, 1222, 1258, 1268, 1293, 1311, 1350, 1361, 1371, 1408, 1412, 1440, 1464, 1473, 1483, 1487, 1491, 1496, 1512, 1516, 1523, 1598, 2720, 3033, 3035, 3039, 3048, 3062, 3078, 3104, 3107, 3111, 3115, 3128, 3135, 3136, 3166
Zero-point energy: 6.632 eV
Entropy at 298.15 K (vibrations below 60 cm^-1 counted as 60): 579.7 J/(mol K)
Rotational constants (GHz): 0.486, 0.362, 0.269

CN(C)c1nc(S)cc(C(F)(F)F)n1, C7H8F3N3S

Frequencies (harmonic, cm-1): 26, 50, 82, 92, 103, 130, 134, 176, 187, 229, 285, 285, 320, 332, 371, 403, 456, 528, 550, 564, 624, 647, 718, 727, 803, 841, 853, 864, 919, 988, 1039, 1089, 1128, 1132, 1174, 1208, 1209, 1221, 1257, 1285, 1302, 1380, 1445, 1456, 1465, 1493, 1497, 1513, 1516, 1586, 1610, 1625, 2715, 3020, 3023, 3110, 3112, 3171, 3178, 3244
Zero-point energy: 4.184 eV
Entropy at 298.15 K (vibrations below 60 cm^-1 counted as 60): 500.6 J/(mol K)
Rotational constants (GHz): 0.686, 0.484, 0.300

NS(=O)(=O)[C@@H]1CNc2ncccc2[C@H]1[C@@](O)(F)c1ccncn1, C13H14FN5O3S

Frequencies (harmonic, cm-1): 22, 40, 54, 66, 76, 102, 143, 154, 175, 198, 215, 233, 243, 263, 288, 308, 316, 342, 354, 374, 416, 428, 449, 470, 489, 509, 527, 544, 564, 569, 579, 598, 604, 644, 652, 670, 684, 721, 761, 794, 797, 803, 821, 828, 867, 911, 941, 954, 971, 981, 990, 1010, 1020, 1029, 1064, 1069, 1086, 1087, 1098, 1100, 1140, 1160, 1169, 1185, 1208, 1212, 1228, 1237, 1248, 1264, 1281, 1302, 1316, 1327, 1330, 1332, 1378, 1392, 1401, 1419, 1454, 1462, 1494, 1512, 1515, 1536, 1596, 1606, 1632, 1634, 1644, 2988, 3050, 3079, 3133, 3177, 3181, 3194, 3196, 3217, 3238, 3537, 3588, 3649, 3664
Zero-point energy: 7.660 eV
Entropy at 298.15 K (vibrations below 60 cm^-1 counted as 60): 589.3 J/(mol K)
Rotational constants (GHz): 0.371, 0.224, 0.192

NS(=O)(=O)[C@@H]1CNc2ncccc2[C@H]1[C@](O)(F)c1ccncn1, C13H14FN5O3S

Frequencies (harmonic, cm-1): 32, 36, 49, 64, 65, 94, 123, 161, 174, 201, 206, 238, 274, 283, 299, 313, 322, 339, 348, 374, 423, 433, 453, 473, 479, 518, 536, 558, 564, 575, 594, 611, 617, 657, 666, 682, 715, 760, 768, 790, 796, 807, 810, 852, 861, 895, 926, 938, 976, 982, 992, 1013, 1014, 1025, 1035, 1061, 1069, 1083, 1108, 1109, 1142, 1156, 1176, 1188, 1211, 1217, 1225, 1242, 1262, 1276, 1289, 1296, 1322, 1334, 1346, 1361, 1371, 1396, 1408, 1422, 1454, 1462, 1493, 1511, 1514, 1540, 1603, 1609, 1630, 1634, 1645, 3043, 3064, 3070, 3124, 3178, 3190, 3200, 3202, 3220, 3222, 3500, 3595, 3621, 3634
Zero-point energy: 7.676 eV
Entropy at 298.15 K (vibrations below 60 cm^-1 counted as 60): 590.2 J/(mol K)
Rotational constants (GHz): 0.378, 0.214, 0.165

CN(/C=C/CN)C[SiH3], C5H14N2Si

Frequencies (harmonic, cm-1): 39, 62, 107, 127, 140, 191, 231, 255, 284, 346, 354, 433, 464, 494, 547, 618, 740, 803, 849, 866, 871, 932, 942, 961, 969, 969, 1046, 1097, 1147, 1153, 1172, 1190, 1238, 1284, 1304, 1320, 1375, 1402, 1432, 1448, 1465, 1495, 1514, 1521, 1650, 1709, 2245, 2253, 2257, 2977, 2978, 3025, 3046, 3076, 3082, 3128, 3144, 3185, 3496, 3587
Zero-point energy: 5.086 eV
Entropy at 298.15 K (vibrations below 60 cm^-1 counted as 60): 432.2 J/(mol K)
Rotational constants (GHz): 2.625, 0.768, 0.675